Isomers of C11H16N4O2S (computed, gas phase, 298.15 K, from a machine-learned potential, ±0.3 kcal/mol)

isomer,enthalpy above the lowest of these (kcal/mol)
O=S(=O)(N[C@]12CNC[C@H]1CCN2)c1cccnc1,0.0
O=S(=O)(N[C@]12CNC[C@@H]1CCN2)c1cccnc1,11.1